Reaction energies (computed, gas phase, 298.15 K, ±0.02 to 0.05 eV):

| reaction | type | ΔH (eV) | ΔG (eV) |
| --- | --- | --- | --- |
| COCc1cccnc1[SiH3] + chlorine (ClCl) -> COCc1ccc(Cl)nc1[SiH3] + hydrogen chloride (Cl) | chlorination of the aromatic ring | -1.338 | -1.315 |
| COCc1cccnc1[SiH3] + chlorine (ClCl) -> COCc1c(Cl)ccnc1[SiH3] + hydrogen chloride (Cl) | chlorination of the aromatic ring | -1.255 | -1.222 |
| COCc1cccnc1[SiH3] + chlorine (ClCl) -> COC(Cl)c1cccnc1[SiH3] + hydrogen chloride (Cl) | chlorination of a saturated carbon | -1.408 | -1.389 |
| COCc1cccnc1[SiH3] + nitric acid (O[N+](=O)[O-]) -> COCc1c([N+](=O)[O-])ccnc1[SiH3] + water (O) | nitration of the aromatic ring with nitric acid | -1.077 | -1.016 |
| CC(C)(C)c1ccc(Cc2ccccc2)cc1 + chlorine (ClCl) -> CC(C)(C)c1ccc(Cc2ccc(Cl)cc2)cc1 + hydrogen chloride (Cl) | chlorination of the aromatic ring | -1.283 | -1.252 |
| CC(C)(C)c1ccc(Cc2ccccc2)cc1 + chlorine (ClCl) -> CC(C)(C)c1ccc(Cc2cccc(Cl)c2)cc1 + hydrogen chloride (Cl) | chlorination of the aromatic ring | -1.289 | -1.254 |
| CC(C)(C)c1ccc(Cc2ccccc2)cc1 + nitric acid (O[N+](=O)[O-]) -> CC(C)(C)c1ccc(Cc2ccccc2)c([N+](=O)[O-])c1 + water (O) | nitration of the aromatic ring with nitric acid | -1.277 | -1.188 |
| CC(C)(C)c1ccc(Cc2ccccc2)cc1 + nitric acid (O[N+](=O)[O-]) -> CC(C)(C)c1ccc(Cc2ccc([N+](=O)[O-])cc2)cc1 + water (O) | nitration of the aromatic ring with nitric acid | -1.353 | -1.281 |
| CC(=O)NC=CP + hydrogen ([H][H]) -> CC(=O)NCCP | hydrogenation of the C=C bond | -1.058 | -0.699 |
| CC(=O)NC=CP + chlorine (ClCl) -> O=C(CCl)NC=CP + hydrogen chloride (Cl) | chlorination of a saturated carbon | -1.135 | -1.093 |
| CC(=O)NC=CP + water (O) -> CC(=O)NC(O)CP | addition of water to the C=C bond | -0.469 | 0.018 |
| CC(=O)NC=CP + methane (C) -> ethane (CC) + O=CNC=CP | exchange of groups with methane | 0.401 | 0.396 |